Computed conformers of CC(C)c1cnc(-c2ccccc2)cn1 (isolated molecules, atoms numbered as in the SMILES, hydrogens last, ±0.4 kJ/mol)

conformer: shape | energy above the lowest (kJ/mol)
- 1: C1-C2-C4-C5 -117°; N6-C7-C8-C9 -154° | 0.0
- 2: C1-C2-C4-C5 62°; N6-C7-C8-C9 -153° | 4.4